**Calculated bonds broken and formed (isolated molecules, 298.15 K, bond dissociation enthalpies in kJ/mol, ±2 kJ/mol)**

Brc1nc(C2CC2)co1 + N -> Nc1nc(C2CC2)co1 + Br: ΔH -56.3 kJ/mol
  broken: C-Br in Brc1nc(C2CC2)co1 340.2, N-H in N 448.6
  formed: C-N in Nc1nc(C2CC2)co1 480.4, Br-H in Br 364.7

O=C1CC(C(=O)O)CO1 + C -> CO + O=CC1COC(=O)C1: ΔH 138.6 kJ/mol
  broken: O-C in O=C1CC(C(=O)O)CO1 461.6, C-H in C 438.0
  formed: O-C in CO 384.1, C-H in O=CC1COC(=O)C1 376.9